Isomers, computed (isolated molecules, 298.15 K):

C10H20OS (±0.01 eV)

isomer: ΔH relative to the lowest isomer listed (eV)
CCO[C@@H]1CCC[C@@H](S)[C@@H](C)C1: 0.014
CCO[C@@H]1CCC[C@@H](S)[C@H](C)C1: 0.000
CCO[C@@H]1CCC[C@H](S)[C@H](C)C1: 0.028
CCO[C@@H]1CCC[C@H](S)[C@@H](C)C1: 0.032

C12H13NO3 (±0.011 eV)

CC/C=C\C(=O)Cc1ccc([N+](=O)[O-])cc1: 0.092
CC/C=C/C(=O)Cc1ccc([N+](=O)[O-])cc1: 0.000

C12H14N2O3 (±0.03 eV)

COC(CC(N)=O)(OC)c1ccc(C#N)cc1: 0.627
CN(C)CC(=O)/C=C/c1ccc([N+](=O)[O-])cc1: 3.997
COc1ccc([C@@](O)(C#N)CNC(C)=O)cc1: 0.550
CC(=O)NC(=O)/C=C/[C@@H](O)c1ccc(N)cc1: 0.000
CC(C)[C@@](O)(C#N)Cc1ccc([N+](=O)[O-])cc1: 3.077
COc1ccc(C[C@@](O)(C#N)NC(C)=O)cc1: 0.490

C6H8O3 (±0.008 eV)

C=C[C@@H](O)O/C=C/C=O: 0.000
C=C[C@@H](O)O/C=C\C=O: 0.070

C12H12F3NO2 (±0.03 eV)

CC(=O)CN(C=O)Cc1ccc(C(F)(F)F)cc1: 0.000
CC(=O)CC(=N)OCc1ccc(C(F)(F)F)cc1: 0.367

C6H10ClNO2 (±0.02 eV)

CN(CC=O)C(=O)CCCl: 0.112
O=C(CCl)N[C@@H]1CCOC1: 0.000

C7H14N4O (±0.01 eV)

CC[C@@H](NN)[C@H](C)c1nnco1: 0.000
CC[C@@H](NN)[C@@H](C)c1nnco1: 0.010

C13H12N6O3S (±0.014 eV)

C[C@@](C#N)(c1cncnn1)c1ncnc(/C=C\O)c1S(C)(=O)=O: 0.000
C[C@@](C#N)(c1cncnn1)c1ncnc(/C=C/O)c1S(C)(=O)=O: 0.292